Computed reaction energies (isolated molecules, 298.15 K, ±0.9 kcal/mol):

reaction	type	heat of reaction (kcal/mol)
CC(=O)OC1CCCCC1[N+](=O)[O-] + chlorine, ClCl = CC(=O)OC1C(Cl)CCCC1[N+](=O)[O-] + hydrogen chloride, Cl	chlorination of a saturated carbon	-29.8
CC(=O)OC1CCCCC1c1ccccc1 + nitric acid, O[N+](=O)[O-] = CC(=O)OC1CCCCC1c1ccc([N+](=O)[O-])cc1 + water, O	nitration of the aromatic ring with nitric acid	-31.1